**Electron affinities of radicals, calculated (gas phase, 298.15 K, ±0.5 kcal/mol)**

| radical | anion | electron affinity (kcal/mol) |
| --- | --- | --- |
| O=C(Cl)[CH]OC(F)(F)F | O=C(Cl)[CH-]OC(F)(F)F | 66.9 |
| O=C(Cl)[CH]S | O=C(Cl)[CH-]S | 56.9 |
| O=C(Cl)C[S] | O=C(Cl)C[S-] | 64.1 |
| O=C(Cl)[CH]c1ccc([N+](=O)[O-])cc1 | O=C(Cl)[CH-]c1ccc([N+](=O)[O-])cc1 | 77.2 |
| [C]#CCC(=O)CBr | [C-]#CCC(=O)CBr | 80.0 |
| C#C[CH]C(=O)CBr | C#C[CH-]C(=O)CBr | 57.1 |
| C#CCC(=O)[CH]Br | C#CCC(=O)[CH-]Br | 52.7 |
| [C]#CCC(=O)CC(C)C | [C-]#CCC(=O)CC(C)C | 76.6 |
| C#C[CH]C(=O)CC(C)C | C#C[CH-]C(=O)CC(C)C | 50.1 |
| C#CCC(=O)[CH]C(C)C | C#CCC(=O)[CH-]C(C)C | 45.3 |
| [C]#CCC(=O)CC(N)=O | [C-]#CCC(=O)CC(N)=O | 81.1 |
| C#C[CH]C(=O)CC(N)=O | C#C[CH-]C(=O)CC(N)=O | 61.6 |
| C#CCC(=O)[CH]C(N)=O | C#CCC(=O)[CH-]C(N)=O | 68.7 |
| C#CCC(=O)CC([NH])=O | C#CCC(=O)CC([NH-])=O | 77.7 |